**Calculated enthalpies of homolysis of C#Cc1cccnc1C(C)=O (isolated molecules, 298.15 K, ±0.5 kcal/mol)**

bond: radicals formed | enthalpy of homolysis (kcal/mol)
- C-C: [C]#C + CC(=O)c1[c]cccn1 | 137.5
- C-H: [C]#Cc1cccnc1C(C)=O + hydrogen atom, [H] | 131.5
- C-H: C#Cc1[c]ccnc1C(C)=O + hydrogen atom, [H] | 113.6
- C-H: C#Cc1c[c]cnc1C(C)=O + hydrogen atom, [H] | 113.6
- C-H: C#Cc1cc[c]nc1C(C)=O + hydrogen atom, [H] | 107.8
- C-H: C#Cc1cccnc1C([CH2])=O + hydrogen atom, [H] | 95.7
- C-C: C#Cc1[c]nccc1 + acetyl radical, C[C]=O | 90.8
- C-C: C#Cc1cccnc1[C]=O + methyl radical, [CH3] | 86.7